Computed enthalpies of isomers (gas phase, 298.15 K, ±0.2 kcal/mol)

C10H10ClNO

isomer: ΔH relative to the lowest isomer listed (kcal/mol)
O=C(/C=C/c1ccncc1)CCCl: 0.0
O=C(/C=C\c1ccncc1)CCCl: 4.4

C14H14O3

COc1ccc([C@H]2C=C[C@@H](C(=O)O)C=C2)cc1: 0.0
COc1ccc([C@H]2C=C[C@H](C(=O)O)C=C2)cc1: 0.6

C6H11FO

COC[C@@H]1C[C@H]1CF: 0.0
COC[C@@H]1C[C@@H]1CF: 1.2